Effects of one substituent (computed, isolated molecules, 298.15 K, from a machine-learned potential, ±1.9 kJ/mol)

Bond dissociation enthalpy:

| substituent | molecule | product | bond dissociation enthalpy (kJ/mol) |
| --- | --- | --- | --- |
| 2-furyl | O=C(O)CC#CCc1ccco1 | [C]#CCC(=O)O + [CH2]c1ccco1 | 461 |
| vinyl | C=CCC#CCC(=O)O | [CH2]C=C + [C]#CCC(=O)O | 466 |
| phenyl | O=C(O)CC#CCc1ccccc1 | [C]#CCC(=O)O + [CH2]c1ccccc1 | 469 |
| dimethylamino | CN(C)CC#CCC(=O)O | [CH2]N(C)C + [C]#CCC(=O)O | 490 |
| mercapto | O=C(O)CC#CCS | [C]#CCC(=O)O + [CH2]S | 491 |
| formyl | O=CCC#CCC(=O)O | [CH2]C=O + [C]#CCC(=O)O | 493 |
| acetamido | CC(=O)NCC#CCC(=O)O | [CH2]NC(C)=O + [C]#CCC(=O)O | 493 |
| methoxycarbonyl | COC(=O)CC#CCC(=O)O | [CH2]C(=O)OC + [C]#CCC(=O)O | 507 |
| methyl | CCC#CCC(=O)O | [CH2]C + [C]#CCC(=O)O | 523 |
| carbamoyl | NC(=O)CC#CCC(=O)O | [CH2]C(N)=O + [C]#CCC(=O)O | 526 |
| 2-oxopropyl | CC(=O)CCC#CCC(=O)O | [CH2]CC(C)=O + [C]#CCC(=O)O | 529 |
| H | CC#CCC(=O)O | [CH3] + [C]#CCC(=O)O | 529 |

| substituent | molecule | product | bond dissociation enthalpy (kJ/mol) |
| --- | --- | --- | --- |
| methylsulfonyl | CC(CCS(C)(=O)=O)OO | [CH2]C(CCS(C)(=O)=O)OO + [H] | 427 |
| nitro | CC(CC[N+](=O)[O-])OO | [CH2]C(CC[N+](=O)[O-])OO + [H] | 428 |
| vinyl | C=CCCC(C)OO | [CH2]C(CCC=C)OO + [H] | 429 |
| tert-butyl | CC(CCC(C)(C)C)OO | [CH2]C(CCC(C)(C)C)OO + [H] | 429 |
| H | CCC(C)OO | [CH2]C(CC)OO + [H] | 429 |
| methyl | CCCC(C)OO | [CH2]C(CCC)OO + [H] | 430 |
| phenyl | CC(CCc1ccccc1)OO | [CH2]C(CCc1ccccc1)OO + [H] | 430 |

Deprotonation enthalpy:

| substituent | molecule | product | deprotonation enthalpy (kJ/mol) |
| --- | --- | --- | --- |
| nitro | O=[N+]([O-])CCCCF | O=[N+]([O-])[CH-]CCCF | 1466 |
| formyl | O=CCCCCF | O=C[CH-]CCCF | 1497 |
| acetyl | CC(=O)CCCCF | CC(=O)[CH-]CCCF | 1515 |
| carboxy | O=C(O)CCCCF | O=C(O)[CH-]CCCF | 1526 |
| methoxycarbonyl | COC(=O)CCCCF | COC(=O)[CH-]CCCF | 1531 |
| methylsulfonyl | CS(=O)(=O)CCCCF | CS(=O)(=O)[CH-]CCCF | 1531 |
| cyano | N#CCCCCF | N#C[CH-]CCCF | 1548 |
| carbamoyl | NC(=O)CCCCF | NC(=O)[CH-]CCCF | 1554 |